# Bond lengths and angles (calculated, gas phase, atoms numbered as in the SMILES, hydrogens last)

## N#C[C@@H]1[C@@H](NC(=O)C2COC2)[C@H](C(N)=O)[C@@H]1SCc1nn[nH]n1

bond	length (Å)
N1#C2	1.157
C2-C3	1.455
C3-C4	1.539
C4-N5	1.437
N5-C6	1.355
C6=O7	1.225
C6-C8	1.502
C8-C9	1.539
C9-O10	1.439
O10-C11	1.440
C4-C12	1.545
C12-C13	1.512
C13-N14	1.344
C13=O15	1.222
C12-C16	1.558
C16-S17	1.802
S17-C18	1.818
C18-C19	1.482
C19:N20	1.356
N20:N21	1.307
N21:N22	1.317
N22:N23	1.324
C16-C3	1.559
N23:C19	1.329
C11-C8	1.540
C3-H24	1.092
C4-H25	1.089
N5-H26	1.005
C8-H27	1.088
C9-H28	1.090
C9-H29	1.088
C11-H30	1.088
C11-H31	1.090
C12-H32	1.093
N14-H33	1.013
N14-H34	1.004
C16-H35	1.086
C18-H36	1.087
C18-H37	1.087
N22-H38	1.005

angle	value (degrees)
N1-C2-C3	177.7
C2-C3-C4	118.1
C2-C3-C16	121.1
C4-C3-C16	88.5
C3-C4-N5	116.4
C3-C4-C12	88.0
N5-C4-C12	121.3
C4-N5-C6	122.0
N5-C6-O7	121.9
N5-C6-C8	116.3
O7-C6-C8	121.8
C6-C8-C9	116.0
C6-C8-C11	115.9
C9-C8-C11	83.6

## N#C[C@@H]1[C@@H](NC(=O)C2COC2)[C@H](C(N)=O)[C@H]1SCc1nn[nH]n1

bond	length (Å)
N1#C2	1.157
C2-C3	1.453
C3-C4	1.546
C4-N5	1.437
N5-C6	1.354
C6=O7	1.224
C6-C8	1.513
C8-C9	1.537
C9-O10	1.454
O10-C11	1.453
C4-C12	1.554
C12-C13	1.515
C13-N14	1.351
C13=O15	1.217
C12-C16	1.544
C16-S17	1.798
S17-C18	1.812
C18-C19	1.486
C19:N20	1.353
N20:N21	1.311
N21:N22	1.313
N22:N23	1.325
C16-C3	1.556
N23:C19	1.330
C11-C8	1.542
C3-H24	1.088
C4-H25	1.088
N5-H26	1.010
C8-H27	1.084
C9-H28	1.087
C9-H29	1.089
C11-H30	1.089
C11-H31	1.089
C12-H32	1.090
N14-H33	1.004
N14-H34	1.011
C16-H35	1.089
C18-H36	1.088
C18-H37	1.088
N22-H38	1.016

angle	value (degrees)
N1-C2-C3	178.4
C2-C3-C4	117.2
C2-C3-C16	117.7
C4-C3-C16	89.1
C3-C4-N5	113.7
C3-C4-C12	89.3
N5-C4-C12	118.6
C4-N5-C6	122.2
N5-C6-O7	123.2
N5-C6-C8	114.7
O7-C6-C8	122.1
C6-C8-C9	115.5
C6-C8-C11	112.6
C9-C8-C11	83.8